# Deprotonation enthalpy by substituent (calculated, gas phase, 298.15 K, ±0.5 kcal/mol)

substituent: molecule, product, deprotonation enthalpy (kcal/mol)
- formyl: NCNC(=O)OCC=O, NCNC(=O)O[CH-]C=O, 346.2
- nitro: NCNC(=O)OC[N+](=O)[O-], NCNC(=O)O[CH-][N+](=O)[O-], 349.8
- acetyl: CC(=O)COC(=O)NCN, CC(=O)[CH-]OC(=O)NCN, 356.1
- carboxy: NCNC(=O)OCC(=O)O, NCNC(=O)O[CH-]C(=O)O, 360.1
- cyano: N#CCOC(=O)NCN, N#C[CH-]OC(=O)NCN, 361.2
- methylsulfonyl: CS(=O)(=O)COC(=O)NCN, CS(=O)(=O)[CH-]OC(=O)NCN, 362.4
- methoxycarbonyl: COC(=O)COC(=O)NCN, COC(=O)[CH-]OC(=O)NCN, 367.2
- carbamoyl: NCNC(=O)OCC(N)=O, NCNC(=O)O[CH-]C(N)=O, 370.7